Computed tautomers (isolated molecules, 298.15 K, machine-learned potential, ±1.5 kJ/mol)

tautomer A	tautomer B	ΔH (A to B) (kJ/mol)	ΔG (A to B) (kJ/mol)
CCCC(O)CC(N)=O	CCCC(O)CC(=N)O	56.1	58.8
CCCC(O)CC(N)=O	CCCC(O)C=C(N)O	92.9	95.4
Oc1ccncc1F	O=C1C=CN=CC1F	104.5	102.0
Oc1ccncc1F	O=c1cc[nH]cc1F	23.7	22.8
O=C(O)CC(O)CBr	OC(O)=CC(O)CBr	89.7	89.7